# Deprotonation enthalpies, computed (isolated molecules, 298.15 K, ±0.5 kcal/mol)

## CC(C)C1CCCC1C(N)=O

ion formed: atom, deprotonation enthalpy (kcal/mol)
- CC(C)C1CCCC1C([NH-])=O: N, 358.1
- CC(C)C1CCC[C-]1C(N)=O: C, 372.6

## CN=C(CC(N)=O)C(N)=O

- CN=C(CC([NH-])=O)C(N)=O: N, 350.0
- CN=C([CH-]C(N)=O)C(N)=O: C, 350.5
- CN=C(CC(N)=O)C([NH-])=O: N, 350.5